Reaction enthalpies from bond strengths, computed (gas phase, 298.15 K, bond dissociation enthalpies in kcal/mol, ±0.6 kcal/mol)

CC(=O)NCC(CN)OC(C)=O + BrBr → CC(=O)NCBr + CC(=O)OC(Br)CN
Broken: C-C in CC(=O)NCC(CN)OC(C)=O 87.1, Br-Br in BrBr 46.0
Formed: C-Br in CC(=O)NCBr 64.5, C-Br in CC(=O)OC(Br)CN 70.7
ΔH = 133.1 - 135.2 = -2.1 kcal/mol